**Conformers, computed (gas phase, atoms numbered as in the SMILES, hydrogens last, ±0.1 kcal/mol)**

O=C(O)[C@H]1NC(=O)[C@H]1C(F)F

conformer: shape, ΔE (kcal/mol)
- 1: O1-C2-O3-H12 -3°; O1-C2-C4-N5 8°; C6-C8-C9-F10 179°, 0.00
- 2: O1-C2-O3-H12 -4°; O1-C2-C4-N5 -28°; C6-C8-C9-F10 -81°, 0.48
- 3: O1-C2-O3-H12 -1°; O1-C2-C4-N5 14°; C6-C8-C9-F10 45°, 0.83
- 4: O1-C2-O3-H12 2°; O1-C2-C4-N5 -166°; C6-C8-C9-F10 43°, 1.01

O=C(O)[C@@H]1NC(=O)[C@@H]1OC(F)(F)F

- 1: O1-C2-O3-H14 2°; O1-C2-C4-N5 2°; C6-C8-O9-C10 149°; C8-O9-C10-F11 175°, 0.00
- 2: O1-C2-O3-H14 3°; O1-C2-C4-N5 2°; C6-C8-O9-C10 113°; C8-O9-C10-F11 -57°, 0.43
- 3: O1-C2-O3-H14 -2°; O1-C2-C4-N5 -166°; C6-C8-O9-C10 153°; C8-O9-C10-F11 55°, 0.83

O=C(O)[C@H]1NC(=O)[C@@H]1OC(F)(F)F

- 1: O1-C2-O3-H14 -1°; O1-C2-C4-N5 -2°; C6-C8-O9-C10 171°; C8-O9-C10-F11 180°, 0.00
- 2: O1-C2-O3-H14 0°; O1-C2-C4-N5 3°; C6-C8-O9-C10 107°; C8-O9-C10-F11 -177°, 0.62
- 3: O1-C2-O3-H14 1°; O1-C2-C4-N5 -116°; C6-C8-O9-C10 175°; C8-O9-C10-F11 178°, 0.97

O=C(O)[C@H]1NC(=O)[C@@H]1Oc1ccccc1

- 1: O1-C2-O3-H16 -1°; O1-C2-C4-N5 0°; C6-C8-O9-C10 89°; C8-O9-C10-C11 157°, 0.00
- 2: O1-C2-O3-H16 -1°; O1-C2-C4-N5 -2°; C6-C8-O9-C10 -52°; C8-O9-C10-C11 -108°, 1.08
- 3: O1-C2-O3-H16 0°; O1-C2-C4-N5 -166°; C6-C8-O9-C10 91°; C8-O9-C10-C11 -26°, 1.40

O=C(O)[C@@H]1NC(=O)[C@@H]1[N+](=O)[O-]

- 1: O1-C2-O3-H12 4°; O1-C2-C4-N5 -16°; C6-C8-N9-O10 -52°, 0.00
- 2: O1-C2-O3-H12 -3°; O1-C2-C4-N5 169°; C6-C8-N9-O10 125°, 1.02

O=C(O)[C@H]1NC(=O)[C@@H]1[N+](=O)[O-]

- 1: O1-C2-O3-H12 0°; O1-C2-C4-N5 9°; C6-C8-N9-O10 -68°, 0.00
- 2: O1-C2-O3-H12 0°; O1-C2-C4-N5 -132°; C6-C8-N9-O10 108°, 0.80